Bonds broken and formed (calculated, isolated molecules, 298.15 K, bond dissociation enthalpies in kJ/mol, ±1.8 kJ/mol)

O=C(Br)CF + chloromethane (CCl) → methane (C) + O=C(Br)C(F)Cl; broken H-C in O=C(Br)CF 387.1, C-Cl in chloromethane (CCl) 349.7; formed H-C in methane (C) 438.0, C-Cl in O=C(Br)C(F)Cl 302.7; ΔH 736.8 - 740.7 = -3.9 kJ/mol

O=C(Br)CO + methane (C) → methanol (CO) + CC(=O)Br; broken O-C in O=C(Br)CO 372.6, C-H in methane (C) 438.0; formed O-C in methanol (CO) 384.1, C-H in CC(=O)Br 409.6; ΔH 810.6 - 793.7 = 16.9 kJ/mol